Computed isomers (isolated molecules, 298.15 K)

**C12H19F2N3O4 (±1.3 kJ/mol)**

{"isomer": "NC(=O)[C@H](C=O)OC(=O)N1CC[C@H](C(F)F)CC[C@@H](N)C1", "relative_enthalpy_kj_per_mol": 0.0}
{"isomer": "NC(=O)[C@H](C=O)OC(=O)N1CC[C@@H](C(F)F)CC[C@H](N)C1", "relative_enthalpy_kj_per_mol": 5.4}
{"isomer": "NC(=O)[C@H](C=O)OC(=O)N1CC[C@H](C(F)F)CC[C@H](N)C1", "relative_enthalpy_kj_per_mol": 5.7}
{"isomer": "NC(=O)[C@H](C=O)OC(=O)N1CC[C@@H](C(F)F)CC[C@@H](N)C1", "relative_enthalpy_kj_per_mol": 7.8}

**C7H18OSi (±1.7 kJ/mol)**

{"isomer": "CC[SiH2]OCC(C)(C)C", "relative_enthalpy_kj_per_mol": 0.0}
{"isomer": "CCCO[SiH2]C(C)(C)C", "relative_enthalpy_kj_per_mol": 15.6}
{"isomer": "CCC[C@H](O)[Si](C)(C)C", "relative_enthalpy_kj_per_mol": 33.4}
{"isomer": "COCCC[Si](C)(C)C", "relative_enthalpy_kj_per_mol": 64.1}

**C14H21NSi (±3 kJ/mol)**

{"isomer": "C[Si](C)(C)C1=CCC[C@H]1c1ccc(N)cc1", "relative_enthalpy_kj_per_mol": 0.0}
{"isomer": "C[Si](C)(C)/C=C(\\c1ccc(N)cc1)C1CC1", "relative_enthalpy_kj_per_mol": 94.0}

**C6H7NO2 (±1.7 kJ/mol)**

{"isomer": "OCc1cccc(O)n1", "relative_enthalpy_kj_per_mol": 0.0}
{"isomer": "CC(=O)c1nc(C)co1", "relative_enthalpy_kj_per_mol": 44.6}
{"isomer": "Oc1coc(C2CC2)n1", "relative_enthalpy_kj_per_mol": 130.5}

**C19H32NOP (±1.3 kJ/mol)**

{"isomer": "CP(C)[C@]12CC[C@H]1CCCN(C(=O)C/C=C\\C1CCCC1)C2", "relative_enthalpy_kj_per_mol": 0.0}
{"isomer": "CP(C)[C@]12CC[C@H]1CCCN(C(=O)C/C=C/C1CCCC1)C2", "relative_enthalpy_kj_per_mol": 4.5}
{"isomer": "CP(C)[C@]12CC[C@@H]1CCCN(C(=O)C/C=C/C1CCCC1)C2", "relative_enthalpy_kj_per_mol": 15.3}
{"isomer": "CP(C)[C@]12CC[C@@H]1CCCN(C(=O)C/C=C\\C1CCCC1)C2", "relative_enthalpy_kj_per_mol": 20.2}

**C19H27NOS (±1.3 kJ/mol)**

{"isomer": "CC(=O)N[C@]1(Sc2ccccc2)CCCC[C@@H]2CCCC[C@H]21", "relative_enthalpy_kj_per_mol": 0.0}
{"isomer": "CC(=O)N[C@]1(Sc2ccccc2)CCCC[C@H]2CCCC[C@@H]21", "relative_enthalpy_kj_per_mol": 4.9}
{"isomer": "CC(=O)N[C@]1(Sc2ccccc2)CCCC[C@H]2CCCC[C@H]21", "relative_enthalpy_kj_per_mol": 6.6}
{"isomer": "CC(=O)N[C@]1(Sc2ccccc2)CCCC[C@@H]2CCCC[C@@H]21", "relative_enthalpy_kj_per_mol": 20.4}

**C10H15NS (±2 kJ/mol)**

{"isomer": "CSc1cccc(N)c1C(C)C", "relative_enthalpy_kj_per_mol": 0.0}
{"isomer": "CCc1cc(CN)cc(SC)c1", "relative_enthalpy_kj_per_mol": 6.1}
{"isomer": "CSc1cncc(C(C)(C)C)c1", "relative_enthalpy_kj_per_mol": 11.8}

**C9H13NO3 (±1 kJ/mol)**

{"isomer": "C=C/C=C(\\C(=O)C(=O)OC)N(C)C", "relative_enthalpy_kj_per_mol": 0.0}
{"isomer": "C=C/C=C(/C(=O)C(=O)OC)N(C)C", "relative_enthalpy_kj_per_mol": 3.9}